Computed tautomers (isolated molecules, 298.15 K, ±0.3 to 0.6 kcal/mol):

tautomer A                  tautomer B                ΔH (A to B) (kcal/mol)  ΔG (A to B) (kcal/mol)  B at equilibrium (%)
CC(=N)C1CC1                 C=C(N)C1CC1               6.0                     6.1                     <1
CC(N)=C1CC1                 C=C(N)C1CC1               -8.4                    -7.9                    >99
O=Cc1cc2c([nH]1)C(=O)C=CC2  O=Cc1cc2cccc(O)c2[nH]1    -8.2                    -8.0                    >99
O=CC1CC2=CC=CC(=O)C2=N1     O=Cc1cc2cccc(O)c2[nH]1    -37.1                   -36.4                   >99
O=CC1=NC2C(O)=CC=CC2=C1     O=Cc1cc2cccc(O)c2[nH]1    -38.7                   -38.5                   >99
O=CC1=CC2CC=CC(=O)C2=N1     O=Cc1cc2cccc(O)c2[nH]1    -40.6                   -39.9                   >99
C=C(O)NC#CC1CS1             CC(=O)NC#CC1CS1           -23.1                   -23.0                   >99
CC(O)=NC#CC1CS1             CC(=O)NC#CC1CS1           -5.6                    -6.1                    >99
C=C(O)c1ccc2ccc(F)cc2n1     CC(=O)c1ccc2ccc(F)cc2n1   -7.6                    -8.4                    >99
CC(O)=C1CC=C(O)N1           CC(=O)C1CCC(=O)N1         -33.9                   -34.3                   >99
C=C(O)C1CCC(O)=N1           CC(=O)C1CCC(=O)N1         -21.0                   -22.3                   >99
C=C(O)C1CC=C(O)N1           CC(=O)C1CCC(=O)N1         -35.3                   -36.4                   >99
CC(=O)C1CCC(O)=N1           CC(=O)C1CCC(=O)N1         -10.4                   -10.6                   >99
C=C(O)Nc1ccc(C(C)C)[nH]1    CC(=O)Nc1ccc(C(C)C)[nH]1  -26.6                   -26.8                   >99
CC(=O)N=C1CC=C(C(C)C)N1     CC(=O)Nc1ccc(C(C)C)[nH]1  -7.5                    -8.1                    >99
CC(=O)NC1=NC(C(C)C)=CC1     CC(=O)Nc1ccc(C(C)C)[nH]1  -7.0                    -7.0                    >99
CC(O)=NC1=NC(C(C)C)=CC1     CC(=O)Nc1ccc(C(C)C)[nH]1  -11.9                   -12.9                   >99